## Calculated proton affinities (isolated molecules, 298.15 K, ±2 kJ/mol)

### CS(=O)(=O)CC(=O)Nc1ccccc1

ion formed: atom; proton affinity (kJ/mol)
- CS(=O)(=O)CC(=[OH+])Nc1ccccc1: O; 879.8

### C=CC(N)CC(C=C)S(C)=O

- C=CC([NH3+])CC(C=C)S(C)=O: N; 988.9